Computed bond strengths (isolated molecules, 298.15 K, from a machine-learned potential, ±0.5 kcal/mol):

CSCNC(=O)CS(C)(=O)=O

{"bond": "C-S", "radicals_formed": "methyl radical ([CH3]) + CS(=O)(=O)CC(=O)NC[S]", "bond_dissociation_enthalpy_kcal_per_mol": 75.0}
{"bond": "C-S", "radicals_formed": "C[S] + [CH2]NC(=O)CS(C)(=O)=O", "bond_dissociation_enthalpy_kcal_per_mol": 67.9}
{"bond": "C-N", "radicals_formed": "[CH2]SC + CS(=O)(=O)CC([NH])=O", "bond_dissociation_enthalpy_kcal_per_mol": 92.8}
{"bond": "C-N", "radicals_formed": "CSC[NH] + CS(=O)(=O)C[C]=O", "bond_dissociation_enthalpy_kcal_per_mol": 102.5}
{"bond": "C-C", "radicals_formed": "CSCN[C]=O + [CH2]S(C)(=O)=O", "bond_dissociation_enthalpy_kcal_per_mol": 92.2}
{"bond": "C-S", "radicals_formed": "[CH2]C(=O)NCSC + C[S](=O)=O", "bond_dissociation_enthalpy_kcal_per_mol": 69.7}
{"bond": "C-S", "radicals_formed": "CSCNC(=O)C[S](=O)=O + methyl radical ([CH3])", "bond_dissociation_enthalpy_kcal_per_mol": 74.6}
{"bond": "C-H", "radicals_formed": "[CH2]SCNC(=O)CS(C)(=O)=O + hydrogen atom ([H])", "bond_dissociation_enthalpy_kcal_per_mol": 94.3}
{"bond": "C-H", "radicals_formed": "CS[CH]NC(=O)CS(C)(=O)=O + hydrogen atom ([H])", "bond_dissociation_enthalpy_kcal_per_mol": 92.4}
{"bond": "N-H", "radicals_formed": "CSC[N]C(=O)CS(C)(=O)=O + hydrogen atom ([H])", "bond_dissociation_enthalpy_kcal_per_mol": 109.2}
{"bond": "C-H", "radicals_formed": "CSCNC(=O)[CH]S(C)(=O)=O + hydrogen atom ([H])", "bond_dissociation_enthalpy_kcal_per_mol": 101.3}
{"bond": "C-H", "radicals_formed": "[CH2]S(=O)(=O)CC(=O)NCSC + hydrogen atom ([H])", "bond_dissociation_enthalpy_kcal_per_mol": 105.2}

CC(C)(C)C1CCCC(N)C1

{"bond": "C-C", "radicals_formed": "methyl radical ([CH3]) + C[C](C)C1CCCC(N)C1", "bond_dissociation_enthalpy_kcal_per_mol": 85.6}
{"bond": "C-C", "radicals_formed": "tert-butyl radical (C[C](C)C) + NC1C[CH]CCC1", "bond_dissociation_enthalpy_kcal_per_mol": 83.1}
{"bond": "C-N", "radicals_formed": "CC(C)(C)C1C[CH]CCC1 + amino radical ([NH2])", "bond_dissociation_enthalpy_kcal_per_mol": 86.8}
{"bond": "C-H", "radicals_formed": "[CH2]C(C)(C)C1CCCC(N)C1 + hydrogen atom ([H])", "bond_dissociation_enthalpy_kcal_per_mol": 101.9}
{"bond": "C-H", "radicals_formed": "CC(C)(C)[C]1CCCC(N)C1 + hydrogen atom ([H])", "bond_dissociation_enthalpy_kcal_per_mol": 97.3}
{"bond": "C-H", "radicals_formed": "CC(C)(C)C1[CH]CCC(N)C1 + hydrogen atom ([H])", "bond_dissociation_enthalpy_kcal_per_mol": 98.5}
{"bond": "C-H", "radicals_formed": "CC(C)(C)C1C[CH]CC(N)C1 + hydrogen atom ([H])", "bond_dissociation_enthalpy_kcal_per_mol": 98.9}
{"bond": "C-H", "radicals_formed": "CC(C)(C)C1CC[CH]C(N)C1 + hydrogen atom ([H])", "bond_dissociation_enthalpy_kcal_per_mol": 99.6}
{"bond": "C-H", "radicals_formed": "CC(C)(C)C1CCC[C](N)C1 + hydrogen atom ([H])", "bond_dissociation_enthalpy_kcal_per_mol": 91.1}
{"bond": "N-H", "radicals_formed": "CC(C)(C)C1CCCC([NH])C1 + hydrogen atom ([H])", "bond_dissociation_enthalpy_kcal_per_mol": 100.5}
{"bond": "C-H", "radicals_formed": "CC(C)(C)C1[CH]C(N)CCC1 + hydrogen atom ([H])", "bond_dissociation_enthalpy_kcal_per_mol": 99.0}

c1nnc2c(n1)OCO2

{"bond": "C-H", "radicals_formed": "[c]1nnc2c(n1)OCO2 + hydrogen atom ([H])", "bond_dissociation_enthalpy_kcal_per_mol": 111.3}
{"bond": "C-H", "radicals_formed": "[CH]1Oc2ncnnc2O1 + hydrogen atom ([H])", "bond_dissociation_enthalpy_kcal_per_mol": 95.7}